## Enthalpies of homolysis (computed, isolated molecules, 298.15 K, some bonds left out, from a machine-learned potential, ±0.02 eV)

### O=Cn1nncc1Cl

bond	radicals formed	enthalpy of homolysis (eV)
C-N	[CH]=O (formyl radical) + ClC1=CN=N[N]1	3.755
C-Cl	O=Cn1[c]cnn1 + [Cl] (chlorine atom)	4.307
C-H	O=[C]n1nncc1Cl + [H] (hydrogen atom)	4.247
C-H	O=Cn1nn[c]c1Cl + [H] (hydrogen atom)	5.260

### NC(=O)CC(=O)C=CCCc1ccccc1

bond	radicals formed	enthalpy of homolysis (eV)
C-N	[NH2] (amino radical) + O=[C]CC(=O)C=CCCc1ccccc1	4.441
C-C	N[C]=O + [CH2]C(=O)C=CCCc1ccccc1	3.686
C-C	[CH2]C(N)=O + O=[C]C=CCCc1ccccc1	3.591
C-C	NC(=O)C[C]=O + [CH]=CCCc1ccccc1	4.356
C-C	[CH]=CC(=O)CC(N)=O + [CH2]Cc1ccccc1	4.520
C-C	[CH2]C=CC(=O)CC(N)=O + [CH2]c1ccccc1 (benzyl radical)	2.721
C-C	[CH2]CC=CC(=O)CC(N)=O + [c]1ccccc1 (phenyl radical)	4.557
N-H	[NH]C(=O)CC(=O)C=CCCc1ccccc1 + [H] (hydrogen atom)	4.987
C-H	NC(=O)[CH]C(=O)C=CCCc1ccccc1 + [H] (hydrogen atom)	4.025
C-H	NC(=O)CC(=O)[C]=CCCc1ccccc1 + [H] (hydrogen atom)	4.704
C-H	NC(=O)CC(=O)C=[C]CCc1ccccc1 + [H] (hydrogen atom)	4.653
C-H	NC(=O)CC(=O)C=C[CH]Cc1ccccc1 + [H] (hydrogen atom)	3.676
C-H	NC(=O)CC(=O)C=CC[CH]c1ccccc1 + [H] (hydrogen atom)	3.895
C-H	NC(=O)CC(=O)C=CCCc1[c]cccc1 + [H] (hydrogen atom)	4.895
C-H	NC(=O)CC(=O)C=CCCc1c[c]ccc1 + [H] (hydrogen atom)	4.858
C-H	NC(=O)CC(=O)C=CCCc1cc[c]cc1 + [H] (hydrogen atom)	4.893

### C=Cc1cc([N+](=O)[O-])no1

bond	radicals formed	enthalpy of homolysis (eV)
C-C	[CH]=C (vinyl radical) + O=[N+]([O-])c1c[c]on1	5.469
C-H	[CH]=Cc1cc([N+](=O)[O-])no1 + [H] (hydrogen atom)	4.895
C-H	C=[C]c1cc([N+](=O)[O-])no1 + [H] (hydrogen atom)	4.604
C-H	C=Cc1[c]c([N+](=O)[O-])no1 + [H] (hydrogen atom)	5.366
C-N	C=Cc1c[c]no1 + O=[N+][O-]	2.996

### C#Cc1cc(C(N)=O)ccn1

bond	radicals formed	enthalpy of homolysis (eV)
C-C	[C]#C + NC(=O)c1c[c]ncc1	5.774
C-C	C#Cc1c[c]ccn1 + N[C]=O	4.295
C-N	C#Cc1cc([C]=O)ccn1 + [NH2] (amino radical)	4.322
C-H	[C]#Cc1cc(C(N)=O)ccn1 + [H] (hydrogen atom)	5.811
C-H	C#Cc1[c]c(C(N)=O)ccn1 + [H] (hydrogen atom)	4.857
N-H	C#Cc1cc(C([NH])=O)ccn1 + [H] (hydrogen atom)	4.831
C-H	C#Cc1cc(C(N)=O)[c]cn1 + [H] (hydrogen atom)	4.865
C-H	C#Cc1cc(C(N)=O)c[c]n1 + [H] (hydrogen atom)	4.675

### NC1CCN(Cl)CC1

bond	radicals formed	enthalpy of homolysis (eV)
C-N	[NH2] (amino radical) + ClN1CC[CH]CC1	3.762
Cl-N	NC1CC[N]CC1 + [Cl] (chlorine atom)	2.586
N-H	[NH]C1CCN(Cl)CC1 + [H] (hydrogen atom)	4.386
C-H	N[C]1CCN(Cl)CC1 + [H] (hydrogen atom)	3.958
C-H	NC1[CH]CN(Cl)CC1 + [H] (hydrogen atom)	4.371

### COP(=O)(OC)OC=CCC=O

bond	radicals formed	enthalpy of homolysis (eV)
C-O	[CH3] (methyl radical) + COP([O])(=O)OC=CCC=O	3.945
O-P	C[O] (methoxy radical) + CO[P](=O)OC=CCC=O	4.935
O-P	CO[P](=O)OC + [O]C=CCC=O	3.777
C-O	COP([O])(=O)OC + [CH]=CCC=O	4.528
C-C	[CH]=COP(=O)(OC)OC + [CH2]C=O	4.217
C-C	[CH2]C=COP(=O)(OC)OC + [CH]=O (formyl radical)	2.964
C-H	[CH2]OP(=O)(OC)OC=CCC=O + [H] (hydrogen atom)	4.344
C-H	COP(=O)(OC)O[C]=CCC=O + [H] (hydrogen atom)	4.873
C-H	COP(=O)(OC)OC=[C]CC=O + [H] (hydrogen atom)	4.868
C-H	COP(=O)(OC)OC=C[CH]C=O + [H] (hydrogen atom)	3.447
C-H	COP(=O)(OC)OC=CC[C]=O + [H] (hydrogen atom)	3.867